Computed proton affinities (gas phase, 298.15 K, ±2 kJ/mol):

**Nc1ccc(C2C=C2c2ccc(Cl)cc2)cc1**

ion formed: atom | proton affinity (kJ/mol)
[NH3+]c1ccc(C2C=C2c2ccc(Cl)cc2)cc1: N | 898

**OCCc1cncnc1**

OCCc1cnc[nH+]c1: N | 922
[OH2+]CCc1cncnc1: O | 766

**CS(=O)(=O)c1nc2ccc(C(N)=O)cc2[nH]1**

CS(=O)(=O)c1[nH]c2cc(C(N)=O)ccc2[nH+]1: N | 906
CS(=O)(=O)c1nc2ccc(C(N)=[OH+])cc2[nH]1: O | 884
CS(=O)(=[OH+])c1nc2ccc(C(N)=O)cc2[nH]1: O | 808

**N#Cc1cc(CN)nc(Br)n1**

N#Cc1cc(CN)[nH+]c(Br)n1: N | 885
N#Cc1cc(C[NH3+])nc(Br)n1: N | 882
N#Cc1cc(CN)nc(Br)[nH+]1: N | 857
[NH+]#Cc1cc(CN)nc(Br)n1: N | 777

**CC(=O)Oc1ccc(Cc2ccccc2)[nH]1**

CC(=[OH+])Oc1ccc(Cc2ccccc2)[nH]1: O | 845

**O=Cc1ncccc1[N+](=O)[O-]**

O=Cc1[nH+]cccc1[N+](=O)[O-]: N | 879
O=[N+]([O-])c1cccnc1C=[OH+]: O | 824

**CC(C)C(C)(C)CC(=O)O**

CC(C)C(C)(C)CC(O)=[OH+]: O | 826

**CCc1ccc2ccc(C(C)(C)C)nc2c1**

CCc1ccc2ccc(C(C)(C)C)[nH+]c2c1: N | 992

**OB(O)N1CCCN1**

OB(O)N1CCC[NH2+]1: N | 926
OB(O)[NH+]1CCCN1: N | 898
OB([OH2+])N1CCCN1: O | 785

**C=CC=C(C=O)CCO**

C=CC=C(C=[OH+])CCO: O | 901